## Computed geometry and vibrations (isolated molecules, Å, at the energy minimum)

### N[C@@H](CO)c1ccco1, C6H9NO2

18
N[C@@H](CO)c1ccco1 C6H9NO2
H -2.057 0.771 0.240
C 1.751 -0.883 2.003
H -0.552 -1.123 -1.381
C -0.595 -0.202 -0.798
H 0.890 0.744 -2.042
C 0.296 -0.371 0.385
C 1.198 -1.315 0.753
H -1.850 0.942 -2.496
H 1.215 0.974 3.119
C -0.123 0.939 -1.696
N -2.001 0.054 -0.474
H -0.113 1.868 -1.113
C 1.140 0.288 2.297
H 2.496 -1.379 2.598
O -0.951 1.053 -2.829
H -2.432 -0.775 -0.087
H 1.438 -2.207 0.201
O 0.250 0.622 1.322

Vibrational wavenumbers, cm⁻¹: 51, 111, 118, 215, 277, 295, 367, 397, 511, 543, 609, 700, 749, 761, 821, 879, 894, 901, 927, 945, 1015, 1030, 1092, 1102, 1142, 1177, 1184, 1230, 1267, 1295, 1307, 1377, 1405, 1421, 1446, 1519, 1551, 1638, 1664, 3000, 3078, 3107, 3257, 3268, 3292, 3498, 3587, 3758
Zero-point energy: 94.0 kcal/mol
Entropy at 298.15 K (vibrations below 60 cm^-1 counted as 60): 381.7 J/(mol K)
Rotational constants (GHz): 4.012, 0.946, 0.919

### N[C@@H](COC(F)(F)F)CC(=O)O, C5H8F3NO3

20
N[C@@H](COC(F)(F)F)CC(=O)O C5H8F3NO3
H -0.949 -1.167 1.799
C -1.093 -0.749 -0.865
H -0.521 -1.627 -1.171
C -0.363 -0.009 0.243
C 2.750 1.804 0.445
C -2.458 -1.213 -0.443
F 2.676 2.665 -0.577
N -0.080 -0.923 1.340
F 3.198 2.453 1.504
C 0.943 0.513 -0.307
H 1.595 -0.316 -0.583
F 3.657 0.883 0.101
O 1.563 1.269 0.749
H -1.220 -0.120 -1.748
H 0.498 -0.457 2.027
H 0.775 1.165 -1.163
O -2.960 -1.039 0.637
H -3.950 -2.124 -1.095
O -3.087 -1.862 -1.440
H -0.970 0.852 0.548

Vibrational wavenumbers, cm⁻¹: 23, 40, 59, 84, 110, 164, 183, 244, 293, 345, 372, 440, 450, 478, 519, 545, 624, 627, 648, 663, 699, 873, 881, 913, 936, 946, 1040, 1093, 1109, 1154, 1193, 1194, 1225, 1271, 1273, 1292, 1309, 1317, 1371, 1408, 1432, 1456, 1471, 1515, 1663, 1814, 3002, 3052, 3059, 3101, 3122, 3510, 3591, 3772
Zero-point energy: 92.9 kcal/mol
Entropy at 298.15 K (vibrations below 60 cm^-1 counted as 60): 461.9 J/(mol K)
Rotational constants (GHz): 2.629, 0.333, 0.319

### N[C@@H](COc1ccccc1)C(F)(F)F, C9H10F3NO

24
N[C@@H](COc1ccccc1)C(F)(F)F C9H10F3NO
C 0.718 2.996 1.587
C 0.053 -2.208 -1.279
H 1.424 3.812 1.629
O 0.381 -0.135 -0.184
H -1.503 -0.861 -0.630
F 0.943 -0.693 -2.899
F -1.142 -1.220 -3.072
C -1.092 0.882 1.466
H 1.842 1.893 0.115
H -0.618 3.857 3.039
H -0.627 -3.062 -1.306
C -1.324 1.966 2.314
H -2.217 1.973 2.922
C 0.962 1.928 0.740
C -0.526 -1.214 -0.293
F 0.387 -2.662 -3.559
C 0.055 0.869 0.680
H -1.803 0.071 1.434
C 0.064 -1.675 -2.707
H 1.759 -3.310 -1.477
H -0.633 -1.718 0.670
H 1.974 -1.861 -0.743
N 1.351 -2.653 -0.826
C -0.429 3.022 2.380

Vibrational wavenumbers, cm⁻¹: 29, 39, 58, 101, 141, 196, 237, 244, 267, 316, 358, 418, 421, 442, 513, 516, 553, 577, 622, 636, 702, 730, 764, 798, 831, 865, 882, 900, 960, 978, 998, 1015, 1040, 1050, 1083, 1105, 1169, 1173, 1178, 1196, 1198, 1245, 1278, 1285, 1328, 1337, 1359, 1405, 1417, 1436, 1492, 1512, 1536, 1639, 1652, 1663, 3033, 3070, 3087, 3185, 3192, 3205, 3213, 3221, 3520, 3609
Zero-point energy: 116.1 kcal/mol
Entropy at 298.15 K (vibrations below 60 cm^-1 counted as 60): 467.6 J/(mol K)
Rotational constants (GHz): 1.726, 0.315, 0.312

### N[C@@H](COc1ccccc1)c1ccco1, C12H13NO2

28
N[C@@H](COc1ccccc1)c1ccco1 C12H13NO2
H -1.378 2.823 -2.021
H -1.016 1.736 1.665
C -0.536 -3.610 2.661
C -0.139 -0.172 0.210
H -2.040 -0.429 1.110
O -0.644 0.914 -0.551
C 1.216 2.051 -4.079
C -1.008 -0.276 1.449
H -0.315 3.560 -4.136
C 0.141 -1.611 3.379
H 0.678 -3.520 4.458
C -0.507 2.317 -2.412
C -0.603 -1.462 2.255
C 1.132 0.558 -2.176
O -1.026 -2.675 1.800
C 0.183 -3.020 3.645
H -0.788 -4.630 2.439
N -0.826 0.929 2.246
C 0.093 2.720 -3.592
C 0.013 1.234 -1.701
H 1.548 -0.280 -1.639
H -1.486 0.944 3.012
H 1.683 2.368 -5.000
C 1.725 0.977 -3.368
H 0.895 0.019 0.511
H 2.595 0.449 -3.733
H -0.190 -1.099 -0.366
H 0.600 -0.814 3.935

Vibrational wavenumbers, cm⁻¹: 32, 40, 51, 72, 137, 154, 218, 244, 255, 279, 320, 413, 420, 478, 514, 517, 589, 611, 622, 676, 702, 743, 752, 765, 831, 834, 850, 882, 890, 899, 902, 940, 975, 978, 997, 1014, 1022, 1045, 1074, 1082, 1106, 1106, 1143, 1171, 1179, 1194, 1224, 1230, 1258, 1279, 1296, 1329, 1359, 1360, 1383, 1426, 1446, 1492, 1508, 1535, 1551, 1636, 1638, 1652, 1661, 2990, 3023, 3082, 3184, 3190, 3203, 3211, 3221, 3261, 3278, 3293, 3508, 3595
Zero-point energy: 144.4 kcal/mol
Entropy at 298.15 K (vibrations below 60 cm^-1 counted as 60): 479.4 J/(mol K)
Rotational constants (GHz): 1.749, 0.245, 0.228

### N[C@@H](CS)c1ccc(Cl)cc1, C8H10ClNS

21
N[C@@H](CS)c1ccc(Cl)cc1 C8H10ClNS
H 0.809 2.314 2.683
C -0.533 0.657 2.888
H 0.859 0.757 -3.910
C 0.537 -0.357 -1.142
C -0.730 -0.805 0.998
C -0.533 0.226 -2.064
N 0.594 -1.798 -1.339
H 0.774 -1.995 -2.316
H -0.657 1.291 -1.877
H -1.146 -1.685 0.529
H -1.799 -1.069 2.850
C 0.733 1.096 0.905
H -1.483 -0.270 -1.866
C 0.380 1.447 2.203
Cl -0.972 1.076 4.510
C -1.093 -0.468 2.296
H 1.351 -2.197 -0.799
C 0.186 -0.028 0.290
H 1.484 0.148 -1.378
S -0.210 -0.044 -3.829
H 1.452 1.703 0.369

Vibrational wavenumbers, cm⁻¹: 38, 56, 93, 165, 199, 223, 240, 272, 327, 349, 385, 417, 457, 522, 533, 641, 678, 717, 753, 795, 818, 842, 858, 896, 938, 966, 992, 1034, 1048, 1109, 1118, 1124, 1189, 1194, 1220, 1266, 1277, 1311, 1330, 1380, 1392, 1440, 1461, 1529, 1622, 1643, 1652, 2698, 2961, 3068, 3130, 3172, 3199, 3212, 3214, 3496, 3585
Zero-point energy: 103.3 kcal/mol
Entropy at 298.15 K (vibrations below 60 cm^-1 counted as 60): 439.6 J/(mol K)
Rotational constants (GHz): 2.732, 0.307, 0.297

### N[C@@H](CS)c1cccs1, C6H9NS2

18
N[C@@H](CS)c1cccs1 C6H9NS2
H -0.551 -1.607 -1.645
H 2.327 2.010 2.375
C -2.115 -0.270 -0.062
C 1.856 1.422 1.606
N -0.733 -0.681 -2.016
H 3.342 -0.061 1.117
H 1.652 -1.024 -0.655
C 0.266 0.518 -0.073
S -1.806 -1.879 0.714
C -0.954 0.243 -0.919
H -2.373 0.455 0.706
S 0.276 1.810 1.069
H -1.290 1.190 -1.351
C 1.446 -0.171 -0.026
H -0.793 -1.473 1.490
C 2.359 0.346 0.936
H -2.981 -0.425 -0.704
H 0.071 -0.402 -2.561

Vibrational wavenumbers, cm⁻¹: 27, 74, 164, 201, 227, 254, 323, 337, 388, 492, 538, 571, 636, 674, 710, 758, 768, 797, 846, 866, 897, 916, 938, 1020, 1056, 1093, 1124, 1144, 1165, 1255, 1267, 1318, 1355, 1378, 1409, 1462, 1485, 1577, 1653, 2694, 3027, 3074, 3133, 3213, 3226, 3255, 3493, 3586
Zero-point energy: 88.4 kcal/mol
Entropy at 298.15 K (vibrations below 60 cm^-1 counted as 60): 402.3 J/(mol K)
Rotational constants (GHz): 1.949, 0.787, 0.763